Distorted molecules: calculated positions (Å) and forces (eV/Å, ±0.009); atoms in the order of the SMILES, hydrogens last

# N#C[C@H]1COC(=O)[C@H]1CC(=O)O

Energy above the relaxed shape: 1.88 eV

Positions:
N1 2.37 -0.87 -1.41
C2 1.72 -0.11 -0.83
C3 0.89 0.84 -0.09
C4 0.67 2.14 -0.89
O5 -0.46 1.89 -1.73
C6 -1.22 0.89 -1.22
O7 -2.24 0.52 -1.72
C8 -0.56 0.35 0.04
C9 -0.46 -1.07 0.22
C10 -0.26 -1.63 1.52
O11 0.30 -0.94 2.34
O12 -0.48 -2.94 1.69
H13 1.34 1.03 0.88
H14 0.45 2.97 -0.22
H15 1.51 2.39 -1.54
H16 -1.01 0.88 0.88
H17 -1.85 -1.36 0.14
H18 -0.30 -1.71 -0.59
H19 -0.10 -3.18 2.55

Forces:
N1 0.02 0.03 0.00
C2 0.05 0.08 -0.04
C3 0.26 1.23 -0.27
C4 0.28 0.05 0.02
O5 -0.07 -0.09 0.17
C6 -0.12 -0.36 -0.29
O7 0.04 0.00 0.09
C8 2.08 1.77 0.10
C9 -8.53 -2.72 -0.79
C10 2.33 -0.11 0.79
O11 -0.17 0.19 1.38
O12 -0.36 0.16 -0.31
H13 0.00 0.00 0.03
H14 -0.01 0.01 0.00
H15 -0.03 0.04 -0.03
H16 -0.02 -0.25 0.07
H17 3.20 0.48 0.24
H18 1.08 -0.64 -1.19
H19 -0.05 0.11 0.02

# CC(C)COC(=O)CCC(=O)O

Energy above the relaxed shape: 5.61 eV

Positions:
C1 -0.50 -1.00 2.30
C2 0.80 -0.30 1.68
C3 1.91 -0.50 2.78
C4 0.63 1.18 1.38
O5 -0.43 1.27 0.41
C6 0.09 0.96 -0.83
O7 1.09 0.79 -1.25
C8 -1.07 1.34 -1.89
C9 -0.83 0.42 -2.98
C10 -0.98 -1.16 -2.67
O11 -1.06 -1.48 -1.64
O12 -0.81 -1.90 -3.74
H13 -0.90 -0.35 3.18
H14 -1.31 -0.74 1.54
H15 -0.38 -2.04 2.52
H16 1.20 -0.82 0.86
H17 2.09 -1.62 3.07
H18 2.92 0.02 2.37
H19 1.72 0.18 3.63
H20 1.57 1.64 0.88
H21 0.33 1.84 2.27
H22 -1.24 2.23 -2.17
H23 -2.01 1.07 -1.31
H24 -1.83 0.64 -3.92
H25 -0.02 0.55 -3.43
H26 -0.81 -2.75 -3.29

Forces:
C1 -1.12 4.56 -1.45
C2 0.36 -0.98 4.46
C3 2.15 0.98 -1.13
C4 0.51 1.06 0.58
O5 1.67 -0.41 -0.39
C6 -13.38 5.68 0.92
O7 11.50 -2.85 -2.28
C8 -0.63 -8.71 5.82
C9 -10.34 -3.07 -1.67
C10 1.87 9.70 -11.65
O11 -1.51 -5.48 13.80
O12 -0.11 -0.96 -0.70
H13 1.13 -1.41 -0.96
H14 0.67 -1.26 0.73
H15 0.02 -0.61 0.10
H16 -0.10 -0.62 -1.49
H17 -0.33 2.37 -0.48
H18 -1.84 -1.67 0.75
H19 -0.28 -0.86 0.09
H20 -1.26 -0.89 1.05
H21 0.40 -1.25 -1.27
H22 -0.17 7.26 -1.85
H23 0.83 0.11 -0.87
H24 3.10 -0.64 2.55
H25 6.76 1.15 -3.97
H26 0.11 -1.20 -0.67